**Bond dissociation enthalpy by substituent, calculated (isolated molecules, 298.15 K, from a machine-learned potential, ±2 kJ/mol)**

{"substituent": "hydroxymethyl", "molecule": "COC(=O)C(N)C(=O)OCCO", "product": "COC(=O)[CH]C(=O)OCCO + [NH2]", "bond_dissociation_enthalpy_kj_per_mol": 334}
{"substituent": "hydroxy", "molecule": "COC(=O)C(N)C(=O)OCO", "product": "COC(=O)[CH]C(=O)OCO + [NH2]", "bond_dissociation_enthalpy_kj_per_mol": 343}
{"substituent": "chloro", "molecule": "COC(=O)C(N)C(=O)OCCl", "product": "COC(=O)[CH]C(=O)OCCl + [NH2]", "bond_dissociation_enthalpy_kj_per_mol": 344}
{"substituent": "H", "molecule": "COC(=O)C(N)C(=O)OC", "product": "COC(=O)[CH]C(=O)OC + [NH2]", "bond_dissociation_enthalpy_kj_per_mol": 344}
{"substituent": "methyl", "molecule": "CCOC(=O)C(N)C(=O)OC", "product": "CCOC(=O)[CH]C(=O)OC + [NH2]", "bond_dissociation_enthalpy_kj_per_mol": 344}
{"substituent": "ethynyl", "molecule": "C#CCOC(=O)C(N)C(=O)OC", "product": "C#CCOC(=O)[CH]C(=O)OC + [NH2]", "bond_dissociation_enthalpy_kj_per_mol": 345}
{"substituent": "formyl", "molecule": "COC(=O)C(N)C(=O)OCC=O", "product": "COC(=O)[CH]C(=O)OCC=O + [NH2]", "bond_dissociation_enthalpy_kj_per_mol": 345}
{"substituent": "trifluoromethyl", "molecule": "COC(=O)C(N)C(=O)OCC(F)(F)F", "product": "COC(=O)[CH]C(=O)OCC(F)(F)F + [NH2]", "bond_dissociation_enthalpy_kj_per_mol": 345}

{"substituent": "acetamido", "molecule": "CC(=O)NCNC(=O)C(N)Cc1ccccc1", "product": "CC(=O)NCNC(=O)[CH]Cc1ccccc1 + [NH2]", "bond_dissociation_enthalpy_kj_per_mol": 343}
{"substituent": "H", "molecule": "CNC(=O)C(N)Cc1ccccc1", "product": "CNC(=O)[CH]Cc1ccccc1 + [NH2]", "bond_dissociation_enthalpy_kj_per_mol": 352}
{"substituent": "chloro", "molecule": "NC(Cc1ccccc1)C(=O)NCCl", "product": "[NH2] + O=C([CH]Cc1ccccc1)NCCl", "bond_dissociation_enthalpy_kj_per_mol": 352}
{"substituent": "methyl", "molecule": "CCNC(=O)C(N)Cc1ccccc1", "product": "CCNC(=O)[CH]Cc1ccccc1 + [NH2]", "bond_dissociation_enthalpy_kj_per_mol": 353}
{"substituent": "cyano", "molecule": "N#CCNC(=O)C(N)Cc1ccccc1", "product": "N#CCNC(=O)[CH]Cc1ccccc1 + [NH2]", "bond_dissociation_enthalpy_kj_per_mol": 356}
{"substituent": "isopropyl", "molecule": "CC(C)CNC(=O)C(N)Cc1ccccc1", "product": "CC(C)CNC(=O)[CH]Cc1ccccc1 + [NH2]", "bond_dissociation_enthalpy_kj_per_mol": 358}
{"substituent": "cyclopropyl", "molecule": "NC(Cc1ccccc1)C(=O)NCC1CC1", "product": "[NH2] + O=C([CH]Cc1ccccc1)NCC1CC1", "bond_dissociation_enthalpy_kj_per_mol": 358}
{"substituent": "bromo", "molecule": "NC(Cc1ccccc1)C(=O)NCBr", "product": "[NH2] + O=C([CH]Cc1ccccc1)NCBr", "bond_dissociation_enthalpy_kj_per_mol": 358}

{"substituent": "2-hydroxyethyl", "molecule": "O=CC(Cl)CCCO", "product": "O=C[CH]CCCO + [Cl]", "bond_dissociation_enthalpy_kj_per_mol": 299}
{"substituent": "H", "molecule": "CC(Cl)C=O", "product": "C[CH]C=O + [Cl]", "bond_dissociation_enthalpy_kj_per_mol": 306}
{"substituent": "4-chlorophenyl", "molecule": "O=CC(Cl)Cc1ccc(Cl)cc1", "product": "O=C[CH]Cc1ccc(Cl)cc1 + [Cl]", "bond_dissociation_enthalpy_kj_per_mol": 306}
{"substituent": "4-cyanophenyl", "molecule": "N#Cc1ccc(CC(Cl)C=O)cc1", "product": "N#Cc1ccc(C[CH]C=O)cc1 + [Cl]", "bond_dissociation_enthalpy_kj_per_mol": 306}
{"substituent": "4-methoxyphenyl", "molecule": "COc1ccc(CC(Cl)C=O)cc1", "product": "COc1ccc(C[CH]C=O)cc1 + [Cl]", "bond_dissociation_enthalpy_kj_per_mol": 307}
{"substituent": "phenoxy", "molecule": "O=CC(Cl)COc1ccccc1", "product": "O=C[CH]COc1ccccc1 + [Cl]", "bond_dissociation_enthalpy_kj_per_mol": 307}
{"substituent": "propynyl", "molecule": "CC#CCC(Cl)C=O", "product": "CC#CC[CH]C=O + [Cl]", "bond_dissociation_enthalpy_kj_per_mol": 309}
{"substituent": "methoxycarbonyl", "molecule": "COC(=O)CC(Cl)C=O", "product": "COC(=O)C[CH]C=O + [Cl]", "bond_dissociation_enthalpy_kj_per_mol": 309}